Computed positions (Å), a molecule relaxed and distorted. Atoms in the order of the SMILES, hydrogens last

# C=C[C@H](C#CC)OC/C=C/[S@@](C)=O

1.523 eV higher:
atom x y z
C1 -1.900 0.747 -3.185
C2 -0.697 0.722 -2.788
C3 -0.065 -0.457 -1.911
C4 -1.076 -1.447 -1.443
C5 -1.895 -2.202 -1.095
C6 -2.786 -3.216 -0.601
O7 0.448 0.286 -0.863
C8 1.401 -0.588 -0.079
C9 1.994 0.109 1.028
C10 1.773 1.395 1.326
S11 2.591 2.152 2.690
C12 1.106 2.577 3.595
O13 3.374 1.105 3.421
H14 -2.653 -0.095 -2.921
H15 -2.344 1.507 -3.812
H16 -0.011 1.390 -3.054
H17 0.616 -0.958 -2.504
H18 -3.484 -3.526 -1.390
H19 -3.394 -2.857 0.286
H20 -2.330 -4.076 -0.216
H21 0.798 -1.412 0.339
H22 2.175 -1.085 -0.742
H23 2.688 -0.443 1.802
H24 1.195 2.037 0.729
H25 0.528 1.603 3.748
H26 1.467 3.104 4.565
H27 0.464 3.315 3.011

Relaxed:
atom x y z
C1 -1.954 0.735 -3.181
C2 -0.690 0.689 -2.771
C3 -0.097 -0.395 -1.918
C4 -1.072 -1.391 -1.459
C5 -1.852 -2.221 -1.061
C6 -2.797 -3.221 -0.575
O7 0.543 0.259 -0.829
C8 1.364 -0.607 -0.078
C9 1.977 0.135 1.058
C10 1.759 1.420 1.315
S11 2.600 2.175 2.680
C12 1.114 2.581 3.609
O13 3.290 1.096 3.427
H14 -2.661 -0.034 -2.902
H15 -2.302 1.544 -3.806
H16 0.014 1.465 -3.048
H17 0.672 -0.916 -2.505
H18 -3.480 -3.518 -1.367
H19 -3.385 -2.825 0.251
H20 -2.273 -4.109 -0.228
H21 0.781 -1.450 0.309
H22 2.155 -1.025 -0.716
H23 2.635 -0.420 1.720
H24 1.136 2.058 0.703
H25 0.592 1.653 3.832
H26 1.437 3.071 4.523
H27 0.491 3.251 3.020